Effects of one substituent, calculated (gas phase, 298.15 K, from a machine-learned potential, ±2 kJ/mol):

Bond dissociation enthalpy

substituent	molecule	product	bond dissociation enthalpy (kJ/mol)
acetamido	CC(=O)NC1CCC=C1C(C)=O	CC(=O)N[C]1CCC=C1C(C)=O + [H]	328
isopropenyl	C=C(C)C1CCC=C1C(C)=O	C=C(C)[C]1CCC=C1C(C)=O + [H]	338
phenyl	CC(=O)C1=CCCC1c1ccccc1	CC(=O)C1=CCC[C]1c1ccccc1 + [H]	341
4-chlorophenyl	CC(=O)C1=CCCC1c1ccc(Cl)cc1	CC(=O)C1=CCC[C]1c1ccc(Cl)cc1 + [H]	342
carbamoyl	CC(=O)C1=CCCC1C(N)=O	CC(=O)C1=CCC[C]1C(N)=O + [H]	360
H	CC(=O)C1=CCCC1	CC(=O)C1=CCC[CH]1 + [H]	363
chloro	CC(=O)C1=CCCC1Cl	CC(=O)C1=CCC[C]1Cl + [H]	368
bromo	CC(=O)C1=CCCC1Br	CC(=O)C1=CCC[C]1Br + [H]	376

Oxime formation with NO

substituent	molecule	product	reaction enthalpy (kJ/mol)
cyano	N#Cc1cccc(C(=O)C[N+](=O)[O-])c1	N#Cc1cccc(C(C[N+](=O)[O-])=NO)c1 + O	-53
nitro	O=C(C[N+](=O)[O-])c1cccc([N+](=O)[O-])c1	O=[N+]([O-])CC(=NO)c1cccc([N+](=O)[O-])c1 + O	-52
bromo	O=C(C[N+](=O)[O-])c1cccc(Br)c1	O=[N+]([O-])CC(=NO)c1cccc(Br)c1 + O	-51
chloro	O=C(C[N+](=O)[O-])c1cccc(Cl)c1	O=[N+]([O-])CC(=NO)c1cccc(Cl)c1 + O	-50
fluoro	O=C(C[N+](=O)[O-])c1cccc(F)c1	O=[N+]([O-])CC(=NO)c1cccc(F)c1 + O	-50
methylsulfonyl	CS(=O)(=O)c1cccc(C(=O)C[N+](=O)[O-])c1	CS(=O)(=O)c1cccc(C(C[N+](=O)[O-])=NO)c1 + O	-49
ethynyl	C#Cc1cccc(C(=O)C[N+](=O)[O-])c1	C#Cc1cccc(C(C[N+](=O)[O-])=NO)c1 + O	-49
phenyl	O=C(C[N+](=O)[O-])c1cccc(-c2ccccc2)c1	O=[N+]([O-])CC(=NO)c1cccc(-c2ccccc2)c1 + O	-48
methylthio	CSc1cccc(C(=O)C[N+](=O)[O-])c1	CSc1cccc(C(C[N+](=O)[O-])=NO)c1 + O	-48
cyclopropyl	O=C(C[N+](=O)[O-])c1cccc(C2CC2)c1	O=[N+]([O-])CC(=NO)c1cccc(C2CC2)c1 + O	-48
acetamido	CC(=O)Nc1cccc(C(=O)C[N+](=O)[O-])c1	CC(=O)Nc1cccc(C(C[N+](=O)[O-])=NO)c1 + O	-44
dimethylamino	CN(C)c1cccc(C(=O)C[N+](=O)[O-])c1	CN(C)c1cccc(C(C[N+](=O)[O-])=NO)c1 + O	-44

Proton affinity

substituent	molecule	product	proton affinity (kJ/mol)
fluoro	O=[N+]([O-])c1nccc(F)n1	O=[N+]([O-])c1nccc(F)[nH+]1	797
formyl	O=Cc1ccnc([N+](=O)[O-])n1	O=Cc1ccnc([N+](=O)[O-])[nH+]1	822
bromo	O=[N+]([O-])c1nccc(Br)n1	O=[N+]([O-])c1nccc(Br)[nH+]1	826
carbamoyl	NC(=O)c1ccnc([N+](=O)[O-])n1	NC(=O)c1ccnc([N+](=O)[O-])[nH+]1	828
carboxy	O=C(O)c1ccnc([N+](=O)[O-])n1	O=C(O)c1ccnc([N+](=O)[O-])[nH+]1	830
mercapto	O=[N+]([O-])c1nccc(S)n1	O=[N+]([O-])c1nccc(S)[nH+]1	841
methoxycarbonyl	COC(=O)c1ccnc([N+](=O)[O-])n1	COC(=O)c1ccnc([N+](=O)[O-])[nH+]1	856
methylthio	CSc1ccnc([N+](=O)[O-])n1	CSc1ccnc([N+](=O)[O-])[nH+]1	858
vinyl	C=Cc1ccnc([N+](=O)[O-])n1	C=Cc1ccnc([N+](=O)[O-])[nH+]1	860
acetoxy	CC(=O)Oc1ccnc([N+](=O)[O-])n1	CC(=O)Oc1ccnc([N+](=O)[O-])[nH+]1	861
hydroxymethyl	O=[N+]([O-])c1nccc(CO)n1	O=[N+]([O-])c1nccc(CO)[nH+]1	868
isopropyl	CC(C)c1ccnc([N+](=O)[O-])n1	CC(C)c1ccnc([N+](=O)[O-])[nH+]1	871